Computed conformers (gas phase, atoms numbered as in the SMILES, hydrogens last, ±0.1 kcal/mol)

**CC(=O)OCC(=O)COS(C)(=O)=O**

{"conformer": "1", "shape": "C1-C2-O4-C5 177°; C2-O4-C5-C6 -60°; O4-C5-C6-O7 -30°; C5-C6-C8-O9 176°; C6-C8-O9-S10 103°", "energy_above_the_lowest_kcal_per_mol": 0.00}
{"conformer": "2", "shape": "C1-C2-O4-C5 -180°; C2-O4-C5-C6 -62°; O4-C5-C6-O7 173°; C5-C6-C8-O9 -19°; C6-C8-O9-S10 -69°", "energy_above_the_lowest_kcal_per_mol": 0.00}
{"conformer": "3", "shape": "C1-C2-O4-C5 174°; C2-O4-C5-C6 -72°; O4-C5-C6-O7 -6°; C5-C6-C8-O9 -31°; C6-C8-O9-S10 -108°", "energy_above_the_lowest_kcal_per_mol": 0.34}
{"conformer": "4", "shape": "C1-C2-O4-C5 -179°; C2-O4-C5-C6 -178°; O4-C5-C6-O7 -11°; C5-C6-C8-O9 165°; C6-C8-O9-S10 -74°", "energy_above_the_lowest_kcal_per_mol": 1.85}
{"conformer": "5", "shape": "C1-C2-O4-C5 175°; C2-O4-C5-C6 -67°; O4-C5-C6-O7 -21°; C5-C6-C8-O9 171°; C6-C8-O9-S10 -173°", "energy_above_the_lowest_kcal_per_mol": 1.89}

**CC(=O)OCC(=O)CP(C)C**

{"conformer": "1", "shape": "C1-C2-O4-C5 171°; C2-O4-C5-C6 -71°; O4-C5-C6-O7 -4°; C5-C6-C8-P9 -98°; C6-C8-P9-C10 58°", "energy_above_the_lowest_kcal_per_mol": 0.00}
{"conformer": "2", "shape": "C1-C2-O4-C5 174°; C2-O4-C5-C6 -69°; O4-C5-C6-O7 -7°; C5-C6-C8-P9 -74°; C6-C8-P9-C10 -62°", "energy_above_the_lowest_kcal_per_mol": 0.51}
{"conformer": "3", "shape": "C1-C2-O4-C5 -172°; C2-O4-C5-C6 75°; O4-C5-C6-O7 0°; C5-C6-C8-P9 -84°; C6-C8-P9-C10 -175°", "energy_above_the_lowest_kcal_per_mol": 1.21}
{"conformer": "4", "shape": "C1-C2-O4-C5 179°; C2-O4-C5-C6 78°; O4-C5-C6-O7 -154°; C5-C6-C8-P9 -86°; C6-C8-P9-C10 -157°", "energy_above_the_lowest_kcal_per_mol": 1.70}
{"conformer": "5", "shape": "C1-C2-O4-C5 -177°; C2-O4-C5-C6 -72°; O4-C5-C6-O7 166°; C5-C6-C8-P9 -79°; C6-C8-P9-C10 -77°", "energy_above_the_lowest_kcal_per_mol": 2.26}

**CC(=O)OCC(=O)C[N+](=O)[O-]**

{"conformer": "1", "shape": "C1-C2-O4-C5 -178°; C2-O4-C5-C6 -68°; O4-C5-C6-O7 165°; C5-C6-C8-N9 -39°; C6-C8-N9-O10 134°", "energy_above_the_lowest_kcal_per_mol": 0.00}
{"conformer": "2", "shape": "C1-C2-O4-C5 180°; C2-O4-C5-C6 -61°; O4-C5-C6-O7 -38°; C5-C6-C8-N9 44°; C6-C8-N9-O10 -155°", "energy_above_the_lowest_kcal_per_mol": 0.94}
{"conformer": "3", "shape": "C1-C2-O4-C5 174°; C2-O4-C5-C6 -152°; O4-C5-C6-O7 -159°; C5-C6-C8-N9 44°; C6-C8-N9-O10 -144°", "energy_above_the_lowest_kcal_per_mol": 1.08}
{"conformer": "4", "shape": "C1-C2-O4-C5 -178°; C2-O4-C5-C6 67°; O4-C5-C6-O7 19°; C5-C6-C8-N9 -52°; C6-C8-N9-O10 -113°", "energy_above_the_lowest_kcal_per_mol": 1.59}
{"conformer": "5", "shape": "C1-C2-O4-C5 -180°; C2-O4-C5-C6 -172°; O4-C5-C6-O7 -170°; C5-C6-C8-N9 176°; C6-C8-N9-O10 91°", "energy_above_the_lowest_kcal_per_mol": 2.55}

18
CC(=O)OCC(=O)C[N+](=O)[O-] conformer 1, 0.00 kcal/mol
C -0.0149 1.7770 1.8945
C 0.3091 1.3403 0.5034
O -0.0280 1.8814 -0.5181
O 1.0271 0.1922 0.5071
C 1.4258 -0.2663 -0.7811
C 0.2820 -0.7320 -1.6637
O 0.4499 -0.8759 -2.8465
C -1.0860 -1.0110 -1.0559
N -0.9811 -1.6656 0.2776
O -1.6810 -1.2420 1.1822
O -0.1998 -2.6007 0.3577
H 0.8964 1.8479 2.4832
H -0.6532 1.0245 2.3553
H -0.5257 2.7321 1.8631
H 2.0803 -1.1142 -0.5964
H 1.9603 0.5082 -1.3256
H -1.6492 -0.0915 -0.9313
H -1.6118 -1.7042 -1.7055

18
CC(=O)OCC(=O)C[N+](=O)[O-] conformer 2, 0.94 kcal/mol
C 1.8680 -2.5371 0.8339
C 0.9860 -1.4779 0.2572
O 1.1325 -0.9314 -0.8083
O -0.0309 -1.1714 1.0866
C -0.8881 -0.1605 0.5694
C -0.1156 1.1352 0.3535
O 0.7311 1.5035 1.1258
C -0.3838 1.9290 -0.9104
N -1.8385 2.0272 -1.2207
O -2.1567 2.2157 -2.3793
O -2.6105 1.9395 -0.2739
H 2.3131 -2.1653 1.7545
H 2.6430 -2.7884 0.1195
H 1.2783 -3.4167 1.0810
H -1.6552 0.0005 1.3203
H -1.3489 -0.4978 -0.3579
H -0.0214 2.9461 -0.7920
H 0.0975 1.4499 -1.7591

18
CC(=O)OCC(=O)C[N+](=O)[O-] conformer 3, 1.08 kcal/mol
C 2.4874 -0.2170 0.9106
C 1.0878 -0.2212 1.4362
O 0.6901 -0.7752 2.4218
O 0.2705 0.4955 0.6151
C -1.1158 0.4491 0.9360
C -1.8980 0.6517 -0.3405
O -3.0412 1.0298 -0.3215
C -1.1935 0.4169 -1.6697
N -0.3721 -0.8254 -1.6525
O 0.6828 -0.8221 -2.2607
O -0.8383 -1.7742 -1.0383
H 2.5124 -0.7811 -0.0213
H 2.8009 0.8003 0.6907
H 3.1482 -0.6725 1.6385
H -1.3794 1.2348 1.6412
H -1.3744 -0.5156 1.3707
H -1.9433 0.2894 -2.4451
H -0.5240 1.2367 -1.9113

18
CC(=O)OCC(=O)C[N+](=O)[O-] conformer 4, 1.59 kcal/mol
C -0.3345 2.9519 1.5733
C -0.1676 1.5116 1.2117
O -0.7182 0.5761 1.7329
O 0.7081 1.3604 0.1920
C 0.8706 0.0117 -0.2083
C -0.4110 -0.5136 -0.8346
O -1.2664 0.2158 -1.2615
C -0.6319 -2.0224 -0.8690
N 0.5271 -2.7443 -1.4697
O 0.3479 -3.3100 -2.5327
O 1.5842 -2.7017 -0.8545
H 0.6289 3.3747 1.8492
H -1.0340 3.0378 2.3963
H -0.7018 3.4971 0.7068
H 1.6681 0.0048 -0.9483
H 1.1634 -0.6166 0.6290
H -0.7268 -2.3855 0.1527
H -1.5062 -2.2477 -1.4654

**CC(=O)OCC(=O)Cc1ccc(C)cc1**

{"conformer": "1", "shape": "C1-C2-O4-C5 175°; C2-O4-C5-C6 -70°; O4-C5-C6-O7 -14°; C5-C6-C8-C9 48°; C6-C8-C9-C10 -105°", "energy_above_the_lowest_kcal_per_mol": 0.00}
{"conformer": "2", "shape": "C1-C2-O4-C5 175°; C2-O4-C5-C6 -69°; O4-C5-C6-O7 -14°; C5-C6-C8-C9 49°; C6-C8-C9-C10 -106°", "energy_above_the_lowest_kcal_per_mol": 0.02}
{"conformer": "3", "shape": "C1-C2-O4-C5 173°; C2-O4-C5-C6 -72°; O4-C5-C6-O7 -3°; C5-C6-C8-C9 -54°; C6-C8-C9-C10 128°", "energy_above_the_lowest_kcal_per_mol": 0.24}
{"conformer": "4", "shape": "C1-C2-O4-C5 178°; C2-O4-C5-C6 70°; O4-C5-C6-O7 -162°; C5-C6-C8-C9 70°; C6-C8-C9-C10 -111°", "energy_above_the_lowest_kcal_per_mol": 0.87}
{"conformer": "5", "shape": "C1-C2-O4-C5 -177°; C2-O4-C5-C6 -68°; O4-C5-C6-O7 159°; C5-C6-C8-C9 -68°; C6-C8-C9-C10 -68°", "energy_above_the_lowest_kcal_per_mol": 0.88}

**CC(=O)OCC(=O)Cc1ccc(Cl)cc1**

{"conformer": "1", "shape": "C1-C2-O4-C5 174°; C2-O4-C5-C6 -71°; O4-C5-C6-O7 -6°; C5-C6-C8-C9 -61°; C6-C8-C9-C10 134°", "energy_above_the_lowest_kcal_per_mol": 0.00}
{"conformer": "2", "shape": "C1-C2-O4-C5 -176°; C2-O4-C5-C6 69°; O4-C5-C6-O7 15°; C5-C6-C8-C9 -51°; C6-C8-C9-C10 -71°", "energy_above_the_lowest_kcal_per_mol": 0.06}
{"conformer": "3", "shape": "C1-C2-O4-C5 -174°; C2-O4-C5-C6 72°; O4-C5-C6-O7 8°; C5-C6-C8-C9 -56°; C6-C8-C9-C10 -66°", "energy_above_the_lowest_kcal_per_mol": 0.11}
{"conformer": "4", "shape": "C1-C2-O4-C5 -175°; C2-O4-C5-C6 70°; O4-C5-C6-O7 10°; C5-C6-C8-C9 -164°; C6-C8-C9-C10 110°", "energy_above_the_lowest_kcal_per_mol": 0.60}
{"conformer": "5", "shape": "C1-C2-O4-C5 177°; C2-O4-C5-C6 69°; O4-C5-C6-O7 -162°; C5-C6-C8-C9 72°; C6-C8-C9-C10 73°", "energy_above_the_lowest_kcal_per_mol": 0.67}

**CC(=O)OCC(=O)Cc1ccc(N)cc1**

{"conformer": "1", "shape": "C1-C2-O4-C5 176°; C2-O4-C5-C6 -69°; O4-C5-C6-O7 -14°; C5-C6-C8-C9 48°; C6-C8-C9-C10 -105°", "energy_above_the_lowest_kcal_per_mol": 0.00}
{"conformer": "2", "shape": "C1-C2-O4-C5 173°; C2-O4-C5-C6 -73°; O4-C5-C6-O7 -1°; C5-C6-C8-C9 -56°; C6-C8-C9-C10 126°", "energy_above_the_lowest_kcal_per_mol": 0.24}
{"conformer": "3", "shape": "C1-C2-O4-C5 174°; C2-O4-C5-C6 -72°; O4-C5-C6-O7 -3°; C5-C6-C8-C9 -61°; C6-C8-C9-C10 130°", "energy_above_the_lowest_kcal_per_mol": 0.28}
{"conformer": "4", "shape": "C1-C2-O4-C5 176°; C2-O4-C5-C6 70°; O4-C5-C6-O7 -162°; C5-C6-C8-C9 70°; C6-C8-C9-C10 -111°", "energy_above_the_lowest_kcal_per_mol": 0.88}
{"conformer": "5", "shape": "C1-C2-O4-C5 177°; C2-O4-C5-C6 69°; O4-C5-C6-O7 -162°; C5-C6-C8-C9 70°; C6-C8-C9-C10 -107°", "energy_above_the_lowest_kcal_per_mol": 0.89}